**Isomers (calculated, gas phase, 298.15 K)**

C17H22O3S (±0.9 kcal/mol):

isomer: relative enthalpy (kcal/mol)
COc1cccc(C(=O)O[C@H]2CCC[C@@H]3CCCS[C@H]32)c1: 0.0
Cc1oc2cc3c(c(CCO)c2c1CCO)S[C@H](C)CC3: 9.4

C4H10N2O3 (±0.4 kcal/mol):

NCOC(=O)[C@H](N)CO: 0.0
N[C@H](CCO)C[N+](=O)[O-]: 67.7

C6H6N2O3 (±0.2 kcal/mol):

C#CC/C=N/C(=O)C[N+](=O)[O-]: 0.0
C#CC/C=N\C(=O)C[N+](=O)[O-]: 0.5

C13H17NO2S2 (±0.3 kcal/mol):

CS(=O)(=O)[C@]1(/C=N/c2ccccc2)CCCSC1: 0.0
CS(=O)(=O)[C@]1(/C=N\c2ccccc2)CCCSC1: 8.4

C4H6FNO2 (±0.18 kcal/mol):

CC(=O)N[C@H]1O[C@H]1F: 0.0
CC(=O)N[C@H]1O[C@@H]1F: 1.8

C8H17P (±0.4 kcal/mol):

CP(C)C1CCCCC1 (dimethylphosphinocyclohexane): 0.0
C/C(=C\P(C)C)C(C)C: 14.1
C/C(=C\C(C)C)P(C)C: 15.4
CC(C)[C@H]1C[C@@H]1P(C)C: 20.2